Proton affinities, calculated (gas phase, 298.15 K, ±2 kJ/mol):

CC(C)(C)c1ncc(CO)cn1:

{"ion_formed": "CC(C)(C)c1ncc(CO)c[nH+]1", "atom": "N", "proton_affinity_kj_per_mol": 947.9}
{"ion_formed": "CC(C)(C)c1ncc(C[OH2+])cn1", "atom": "O", "proton_affinity_kj_per_mol": 769.5}

C=Cc1ccc(Cl)nn1:

{"ion_formed": "C=Cc1ccc(Cl)n[nH+]1", "atom": "N", "proton_affinity_kj_per_mol": 915.2}
{"ion_formed": "C=Cc1ccc(Cl)[nH+]n1", "atom": "N", "proton_affinity_kj_per_mol": 908.4}

COc1nc(N)c[nH]1:

{"ion_formed": "COc1[nH]cc(N)[nH+]1", "atom": "N", "proton_affinity_kj_per_mol": 954.1}
{"ion_formed": "COc1nc([NH3+])c[nH]1", "atom": "N", "proton_affinity_kj_per_mol": 904.7}
{"ion_formed": "C[OH+]c1nc(N)c[nH]1", "atom": "O", "proton_affinity_kj_per_mol": 749.9}

COC(=O)C1CCN(C(=O)O)C(=O)C1:

{"ion_formed": "COC(=O)C1CCN(C(=O)O)C(=[OH+])C1", "atom": "O", "proton_affinity_kj_per_mol": 892.8}
{"ion_formed": "COC(=O)C1CCN(C(O)=[OH+])C(=O)C1", "atom": "O", "proton_affinity_kj_per_mol": 879.5}
{"ion_formed": "COC(=[OH+])C1CCN(C(=O)O)C(=O)C1", "atom": "O", "proton_affinity_kj_per_mol": 815.7}

COC(C)(C)c1ccc2c(c1C(C)=O)CCCC2:

{"ion_formed": "C[OH+]C(C)(C)c1ccc2c(c1C(C)=O)CCCC2", "atom": "O", "proton_affinity_kj_per_mol": 929.4}

CSc1ccc(C(F)(F)F)o1:

{"ion_formed": "C[SH+]c1ccc(C(F)(F)F)o1", "atom": "S", "proton_affinity_kj_per_mol": 790.0}

FC(F)(F)c1cnc(C2CC2)nc1:

{"ion_formed": "FC(F)(F)c1cnc(C2CC2)[nH+]c1", "atom": "N", "proton_affinity_kj_per_mol": 879.5}

N#CC(O)(CC1CO1)Oc1ccccc1:

{"ion_formed": "N#CC(O)(CC1C[OH+]1)Oc1ccccc1", "atom": "O", "proton_affinity_kj_per_mol": 833.3}
{"ion_formed": "N#CC(O)(CC1CO1)[OH+]c1ccccc1", "atom": "O", "proton_affinity_kj_per_mol": 827.0}
{"ion_formed": "[NH+]#CC(O)(CC1CO1)Oc1ccccc1", "atom": "N", "proton_affinity_kj_per_mol": 806.0}

OC1CCC(C2CC2)CC1:

{"ion_formed": "[OH2+]C1CCC(C2CC2)CC1", "atom": "O", "proton_affinity_kj_per_mol": 812.8}

CC(=O)OC1C=CC(c2ccc(C#N)cc2)C=C1:

{"ion_formed": "CC(=[OH+])OC1C=CC(c2ccc(C#N)cc2)C=C1", "atom": "O", "proton_affinity_kj_per_mol": 843.7}
{"ion_formed": "CC(=O)OC1C=CC(c2ccc(C#[NH+])cc2)C=C1", "atom": "N", "proton_affinity_kj_per_mol": 823.6}

CC(C)(C)N1C=CC=CC1:

{"ion_formed": "CC(C)(C)[NH+]1C=CC=CC1", "atom": "N", "proton_affinity_kj_per_mol": 945.2}

N#CCC1=CC(B(O)O)C1:

{"ion_formed": "N#CCC1=CC(B(O)[OH2+])C1", "atom": "O", "proton_affinity_kj_per_mol": 806.8}
{"ion_formed": "[NH+]#CCC1=CC(B(O)O)C1", "atom": "N", "proton_affinity_kj_per_mol": 803.7}